Calculated enthalpies of homolysis (isolated molecules, 298.15 K, some bonds left out, ±2 kJ/mol)

**COOCC(=O)CC=O**

{"bond": "C-O", "radicals_formed": "[CH3] + [O]OCC(=O)CC=O", "enthalpy_of_homolysis_kj_per_mol": 290.7}
{"bond": "O-O", "radicals_formed": "C[O] + [O]CC(=O)CC=O", "enthalpy_of_homolysis_kj_per_mol": 162.2}
{"bond": "C-O", "radicals_formed": "CO[O] + [CH2]C(=O)CC=O", "enthalpy_of_homolysis_kj_per_mol": 262.5}
{"bond": "C-C", "radicals_formed": "COOC[C]=O + [CH2]C=O", "enthalpy_of_homolysis_kj_per_mol": 321.7}
{"bond": "C-C", "radicals_formed": "[CH2]C(=O)COOC + [CH]=O", "enthalpy_of_homolysis_kj_per_mol": 321.5}
{"bond": "C-H", "radicals_formed": "COOCC(=O)[CH]C=O + [H]", "enthalpy_of_homolysis_kj_per_mol": 380.1}
{"bond": "C-H", "radicals_formed": "COOCC(=O)C[C]=O + [H]", "enthalpy_of_homolysis_kj_per_mol": 374.3}

**COP(=O)(CC(=O)CC1CC1)OC**

{"bond": "C-O", "radicals_formed": "[CH3] + COP([O])(=O)CC(=O)CC1CC1", "enthalpy_of_homolysis_kj_per_mol": 380.0}
{"bond": "O-P", "radicals_formed": "C[O] + CO[P](=O)CC(=O)CC1CC1", "enthalpy_of_homolysis_kj_per_mol": 456.7}
{"bond": "C-P", "radicals_formed": "CO[P](=O)OC + [CH2]C(=O)CC1CC1", "enthalpy_of_homolysis_kj_per_mol": 363.0}
{"bond": "C-C", "radicals_formed": "[CH2]P(=O)(OC)OC + O=[C]CC1CC1", "enthalpy_of_homolysis_kj_per_mol": 353.6}
{"bond": "C-C", "radicals_formed": "COP(=O)(C[C]=O)OC + [CH2]C1CC1", "enthalpy_of_homolysis_kj_per_mol": 348.6}
{"bond": "C-C", "radicals_formed": "[CH2]C(=O)CP(=O)(OC)OC + [CH]1CC1", "enthalpy_of_homolysis_kj_per_mol": 387.4}
{"bond": "C-H", "radicals_formed": "[CH2]OP(=O)(CC(=O)CC1CC1)OC + [H]", "enthalpy_of_homolysis_kj_per_mol": 413.6}
{"bond": "C-H", "radicals_formed": "COP(=O)([CH]C(=O)CC1CC1)OC + [H]", "enthalpy_of_homolysis_kj_per_mol": 409.9}
{"bond": "C-H", "radicals_formed": "COP(=O)(CC(=O)[CH]C1CC1)OC + [H]", "enthalpy_of_homolysis_kj_per_mol": 367.7}
{"bond": "C-H", "radicals_formed": "COP(=O)(CC(=O)C[C]1CC1)OC + [H]", "enthalpy_of_homolysis_kj_per_mol": 441.0}
{"bond": "C-H", "radicals_formed": "COP(=O)(CC(=O)CC1[CH]C1)OC + [H]", "enthalpy_of_homolysis_kj_per_mol": 455.8}

**COP(=O)(CC(=O)CCc1ccccc1)OC**

{"bond": "C-O", "radicals_formed": "[CH3] + COP([O])(=O)CC(=O)CCc1ccccc1", "enthalpy_of_homolysis_kj_per_mol": 375.8}
{"bond": "O-P", "radicals_formed": "C[O] + CO[P](=O)CC(=O)CCc1ccccc1", "enthalpy_of_homolysis_kj_per_mol": 461.7}
{"bond": "C-P", "radicals_formed": "CO[P](=O)OC + [CH2]C(=O)CCc1ccccc1", "enthalpy_of_homolysis_kj_per_mol": 364.5}
{"bond": "C-C", "radicals_formed": "[CH2]P(=O)(OC)OC + O=[C]CCc1ccccc1", "enthalpy_of_homolysis_kj_per_mol": 356.7}
{"bond": "C-C", "radicals_formed": "COP(=O)(C[C]=O)OC + [CH2]Cc1ccccc1", "enthalpy_of_homolysis_kj_per_mol": 367.3}
{"bond": "C-C", "radicals_formed": "[CH2]C(=O)CP(=O)(OC)OC + [CH2]c1ccccc1", "enthalpy_of_homolysis_kj_per_mol": 304.4}
{"bond": "C-C", "radicals_formed": "[CH2]CC(=O)CP(=O)(OC)OC + [c]1ccccc1", "enthalpy_of_homolysis_kj_per_mol": 430.4}
{"bond": "C-H", "radicals_formed": "[CH2]OP(=O)(CC(=O)CCc1ccccc1)OC + [H]", "enthalpy_of_homolysis_kj_per_mol": 411.3}
{"bond": "C-H", "radicals_formed": "COP(=O)([CH]C(=O)CCc1ccccc1)OC + [H]", "enthalpy_of_homolysis_kj_per_mol": 403.0}
{"bond": "C-H", "radicals_formed": "COP(=O)(CC(=O)[CH]Cc1ccccc1)OC + [H]", "enthalpy_of_homolysis_kj_per_mol": 384.6}
{"bond": "C-H", "radicals_formed": "COP(=O)(CC(=O)C[CH]c1ccccc1)OC + [H]", "enthalpy_of_homolysis_kj_per_mol": 377.2}
{"bond": "C-H", "radicals_formed": "COP(=O)(CC(=O)CCc1[c]cccc1)OC + [H]", "enthalpy_of_homolysis_kj_per_mol": 471.9}
{"bond": "C-H", "radicals_formed": "COP(=O)(CC(=O)CCc1c[c]ccc1)OC + [H]", "enthalpy_of_homolysis_kj_per_mol": 471.4}
{"bond": "C-H", "radicals_formed": "COP(=O)(CC(=O)CCc1cc[c]cc1)OC + [H]", "enthalpy_of_homolysis_kj_per_mol": 471.7}

**COP(=O)(CC(=O)CNC(C)=O)OC**

{"bond": "C-O", "radicals_formed": "[CH3] + COP([O])(=O)CC(=O)CNC(C)=O", "enthalpy_of_homolysis_kj_per_mol": 388.3}
{"bond": "O-P", "radicals_formed": "C[O] + CO[P](=O)CC(=O)CNC(C)=O", "enthalpy_of_homolysis_kj_per_mol": 465.3}
{"bond": "C-P", "radicals_formed": "CO[P](=O)OC + [CH2]C(=O)CNC(C)=O", "enthalpy_of_homolysis_kj_per_mol": 369.9}
{"bond": "C-C", "radicals_formed": "[CH2]P(=O)(OC)OC + CC(=O)NC[C]=O", "enthalpy_of_homolysis_kj_per_mol": 374.4}
{"bond": "C-C", "radicals_formed": "COP(=O)(C[C]=O)OC + [CH2]NC(C)=O", "enthalpy_of_homolysis_kj_per_mol": 349.2}
{"bond": "C-N", "radicals_formed": "[CH2]C(=O)CP(=O)(OC)OC + CC([NH])=O", "enthalpy_of_homolysis_kj_per_mol": 390.3}
{"bond": "C-N", "radicals_formed": "COP(=O)(CC(=O)C[NH])OC + C[C]=O", "enthalpy_of_homolysis_kj_per_mol": 421.3}
{"bond": "C-C", "radicals_formed": "COP(=O)(CC(=O)CN[C]=O)OC + [CH3]", "enthalpy_of_homolysis_kj_per_mol": 375.5}
{"bond": "C-H", "radicals_formed": "[CH2]OP(=O)(CC(=O)CNC(C)=O)OC + [H]", "enthalpy_of_homolysis_kj_per_mol": 420.2}
{"bond": "C-H", "radicals_formed": "COP(=O)([CH]C(=O)CNC(C)=O)OC + [H]", "enthalpy_of_homolysis_kj_per_mol": 416.6}
{"bond": "C-H", "radicals_formed": "COP(=O)(CC(=O)[CH]NC(C)=O)OC + [H]", "enthalpy_of_homolysis_kj_per_mol": 353.8}
{"bond": "N-H", "radicals_formed": "COP(=O)(CC(=O)C[N]C(C)=O)OC + [H]", "enthalpy_of_homolysis_kj_per_mol": 469.6}
{"bond": "C-H", "radicals_formed": "[CH2]C(=O)NCC(=O)CP(=O)(OC)OC + [H]", "enthalpy_of_homolysis_kj_per_mol": 411.9}

**COP(=O)(OC)OCC(=O)CBr**

{"bond": "C-O", "radicals_formed": "[CH3] + COP([O])(=O)OCC(=O)CBr", "enthalpy_of_homolysis_kj_per_mol": 388.6}
{"bond": "O-P", "radicals_formed": "C[O] + CO[P](=O)OCC(=O)CBr", "enthalpy_of_homolysis_kj_per_mol": 476.0}
{"bond": "O-P", "radicals_formed": "CO[P](=O)OC + [O]CC(=O)CBr", "enthalpy_of_homolysis_kj_per_mol": 473.7}
{"bond": "C-O", "radicals_formed": "COP([O])(=O)OC + [CH2]C(=O)CBr", "enthalpy_of_homolysis_kj_per_mol": 353.7}
{"bond": "C-C", "radicals_formed": "[CH2]OP(=O)(OC)OC + O=[C]CBr", "enthalpy_of_homolysis_kj_per_mol": 345.0}
{"bond": "C-C", "radicals_formed": "COP(=O)(OC)OC[C]=O + [CH2]Br", "enthalpy_of_homolysis_kj_per_mol": 345.4}
{"bond": "C-Br", "radicals_formed": "[CH2]C(=O)COP(=O)(OC)OC + [Br]", "enthalpy_of_homolysis_kj_per_mol": 263.9}
{"bond": "C-H", "radicals_formed": "[CH2]OP(=O)(OC)OCC(=O)CBr + [H]", "enthalpy_of_homolysis_kj_per_mol": 419.5}
{"bond": "C-H", "radicals_formed": "COP(=O)(OC)O[CH]C(=O)CBr + [H]", "enthalpy_of_homolysis_kj_per_mol": 382.3}
{"bond": "C-H", "radicals_formed": "COP(=O)(OC)OCC(=O)[CH]Br + [H]", "enthalpy_of_homolysis_kj_per_mol": 386.9}

**COP(=O)(OC)OCC(=O)Cc1ccccc1**

{"bond": "C-O", "radicals_formed": "[CH3] + COP([O])(=O)OCC(=O)Cc1ccccc1", "enthalpy_of_homolysis_kj_per_mol": 380.6}
{"bond": "O-P", "radicals_formed": "C[O] + CO[P](=O)OCC(=O)Cc1ccccc1", "enthalpy_of_homolysis_kj_per_mol": 469.9}
{"bond": "O-P", "radicals_formed": "CO[P](=O)OC + [O]CC(=O)Cc1ccccc1", "enthalpy_of_homolysis_kj_per_mol": 467.4}
{"bond": "C-O", "radicals_formed": "COP([O])(=O)OC + [CH2]C(=O)Cc1ccccc1", "enthalpy_of_homolysis_kj_per_mol": 354.9}
{"bond": "C-C", "radicals_formed": "[CH2]OP(=O)(OC)OC + O=[C]Cc1ccccc1", "enthalpy_of_homolysis_kj_per_mol": 348.8}
{"bond": "C-C", "radicals_formed": "COP(=O)(OC)OC[C]=O + [CH2]c1ccccc1", "enthalpy_of_homolysis_kj_per_mol": 304.7}
{"bond": "C-C", "radicals_formed": "[CH2]C(=O)COP(=O)(OC)OC + [c]1ccccc1", "enthalpy_of_homolysis_kj_per_mol": 407.0}
{"bond": "C-H", "radicals_formed": "[CH2]OP(=O)(OC)OCC(=O)Cc1ccccc1 + [H]", "enthalpy_of_homolysis_kj_per_mol": 414.8}
{"bond": "C-H", "radicals_formed": "COP(=O)(OC)O[CH]C(=O)Cc1ccccc1 + [H]", "enthalpy_of_homolysis_kj_per_mol": 367.4}
{"bond": "C-H", "radicals_formed": "COP(=O)(OC)OCC(=O)[CH]c1ccccc1 + [H]", "enthalpy_of_homolysis_kj_per_mol": 351.5}
{"bond": "C-H", "radicals_formed": "COP(=O)(OC)OCC(=O)Cc1[c]cccc1 + [H]", "enthalpy_of_homolysis_kj_per_mol": 471.1}
{"bond": "C-H", "radicals_formed": "COP(=O)(OC)OCC(=O)Cc1c[c]ccc1 + [H]", "enthalpy_of_homolysis_kj_per_mol": 470.8}
{"bond": "C-H", "radicals_formed": "COP(=O)(OC)OCC(=O)Cc1cc[c]cc1 + [H]", "enthalpy_of_homolysis_kj_per_mol": 471.4}

**COc1ccc(CC(=O)CC2CC2)cc1**

{"bond": "C-O", "radicals_formed": "[CH3] + [O]c1ccc(CC(=O)CC2CC2)cc1", "enthalpy_of_homolysis_kj_per_mol": 270.7}
{"bond": "C-O", "radicals_formed": "C[O] + O=C(Cc1cc[c]cc1)CC1CC1", "enthalpy_of_homolysis_kj_per_mol": 426.7}
{"bond": "C-C", "radicals_formed": "COc1cc[c]cc1 + [CH2]C(=O)CC1CC1", "enthalpy_of_homolysis_kj_per_mol": 412.8}
{"bond": "C-C", "radicals_formed": "[CH2]c1ccc(OC)cc1 + O=[C]CC1CC1", "enthalpy_of_homolysis_kj_per_mol": 300.0}
{"bond": "C-C", "radicals_formed": "COc1ccc(C[C]=O)cc1 + [CH2]C1CC1", "enthalpy_of_homolysis_kj_per_mol": 342.2}
{"bond": "C-C", "radicals_formed": "[CH2]C(=O)Cc1ccc(OC)cc1 + [CH]1CC1", "enthalpy_of_homolysis_kj_per_mol": 390.2}
{"bond": "C-H", "radicals_formed": "[CH2]Oc1ccc(CC(=O)CC2CC2)cc1 + [H]", "enthalpy_of_homolysis_kj_per_mol": 408.7}
{"bond": "C-H", "radicals_formed": "COc1[c]cc(CC(=O)CC2CC2)cc1 + [H]", "enthalpy_of_homolysis_kj_per_mol": 471.7}
{"bond": "C-H", "radicals_formed": "COc1c[c]c(CC(=O)CC2CC2)cc1 + [H]", "enthalpy_of_homolysis_kj_per_mol": 470.6}
{"bond": "C-H", "radicals_formed": "COc1ccc([CH]C(=O)CC2CC2)cc1 + [H]", "enthalpy_of_homolysis_kj_per_mol": 347.0}
{"bond": "C-H", "radicals_formed": "COc1ccc(CC(=O)[CH]C2CC2)cc1 + [H]", "enthalpy_of_homolysis_kj_per_mol": 369.6}
{"bond": "C-H", "radicals_formed": "COc1ccc(CC(=O)C[C]2CC2)cc1 + [H]", "enthalpy_of_homolysis_kj_per_mol": 447.3}
{"bond": "C-H", "radicals_formed": "COc1ccc(CC(=O)CC2[CH]C2)cc1 + [H]", "enthalpy_of_homolysis_kj_per_mol": 453.7}

**COc1ccc(CC(=O)CCCO)cc1**

{"bond": "C-O", "radicals_formed": "[CH3] + [O]c1ccc(CC(=O)CCCO)cc1", "enthalpy_of_homolysis_kj_per_mol": 272.6}
{"bond": "C-O", "radicals_formed": "C[O] + O=C(CCCO)Cc1cc[c]cc1", "enthalpy_of_homolysis_kj_per_mol": 425.9}
{"bond": "C-C", "radicals_formed": "COc1cc[c]cc1 + [CH2]C(=O)CCCO", "enthalpy_of_homolysis_kj_per_mol": 415.8}
{"bond": "C-C", "radicals_formed": "[CH2]c1ccc(OC)cc1 + O=[C]CCCO", "enthalpy_of_homolysis_kj_per_mol": 303.4}
{"bond": "C-C", "radicals_formed": "COc1ccc(C[C]=O)cc1 + [CH2]CCO", "enthalpy_of_homolysis_kj_per_mol": 361.8}
{"bond": "C-C", "radicals_formed": "[CH2]C(=O)Cc1ccc(OC)cc1 + [CH2]CO", "enthalpy_of_homolysis_kj_per_mol": 360.3}
{"bond": "C-C", "radicals_formed": "[CH2]CC(=O)Cc1ccc(OC)cc1 + [CH2]O", "enthalpy_of_homolysis_kj_per_mol": 369.0}
{"bond": "C-O", "radicals_formed": "[CH2]CCC(=O)Cc1ccc(OC)cc1 + [OH]", "enthalpy_of_homolysis_kj_per_mol": 401.2}
{"bond": "C-H", "radicals_formed": "[CH2]Oc1ccc(CC(=O)CCCO)cc1 + [H]", "enthalpy_of_homolysis_kj_per_mol": 406.5}
{"bond": "C-H", "radicals_formed": "COc1[c]cc(CC(=O)CCCO)cc1 + [H]", "enthalpy_of_homolysis_kj_per_mol": 472.8}
{"bond": "C-H", "radicals_formed": "COc1c[c]c(CC(=O)CCCO)cc1 + [H]", "enthalpy_of_homolysis_kj_per_mol": 473.1}
{"bond": "C-H", "radicals_formed": "COc1ccc([CH]C(=O)CCCO)cc1 + [H]", "enthalpy_of_homolysis_kj_per_mol": 350.1}
{"bond": "C-H", "radicals_formed": "COc1ccc(CC(=O)[CH]CCO)cc1 + [H]", "enthalpy_of_homolysis_kj_per_mol": 384.0}
{"bond": "C-H", "radicals_formed": "COc1ccc(CC(=O)C[CH]CO)cc1 + [H]", "enthalpy_of_homolysis_kj_per_mol": 412.2}
{"bond": "C-H", "radicals_formed": "COc1ccc(CC(=O)CC[CH]O)cc1 + [H]", "enthalpy_of_homolysis_kj_per_mol": 390.7}
{"bond": "O-H", "radicals_formed": "COc1ccc(CC(=O)CCC[O])cc1 + [H]", "enthalpy_of_homolysis_kj_per_mol": 440.6}